Isomers (calculated, isolated molecules, 298.15 K):

**C9H15NO3S (±1 kJ/mol)**

isomer: relative enthalpy (kJ/mol)
CCN1[C@H](C(=O)OC)C[C@@H]2[C@H](O)S[C@H]21: 113.2
CCN1[C@H](C(=O)OC)C[C@@H]2[C@@H](O)S[C@H]21: 104.1
CCN1[C@H](C(=O)OC)C[C@@H]2[C@@H](O)S[C@@H]21: 19.5
CCN1[C@H](C(=O)OC)C[C@H]2[C@@H](O)S[C@H]21: 0.0

**C8H10O (±0.8 kJ/mol)**

C#C/C=C/COCC=C: 1.0
C#C/C=C\COCC=C: 0.0

**C10H14N4O (±3 kJ/mol)**

O=C(C[C@H]1CCCCN1)c1ccnnn1: 240.0
CC(=O)c1cccc(N[C@H]2CCNN2)n1: 126.7
O=C(N[C@H]1CCCNC1)c1cccnn1: 102.2
O=C(Nc1ccncn1)C1CCNCC1: 0.0